Effects of one substituent, calculated (isolated molecules, 298.15 K, machine-learned potential, ±0.5 kcal/mol)

Bond dissociation enthalpy:

{"substituent": "dimethylamino", "molecule": "CN(C)c1cccnc1 (3-dimethylaminopyridine)", "product": "CN(C)c1[c]ccnc1 + [H]", "bond_dissociation_enthalpy_kcal_per_mol": 110.7}
{"substituent": "ethyl", "molecule": "CCc1cccnc1 (3-ethylpyridine)", "product": "CCc1[c]ccnc1 + [H]", "bond_dissociation_enthalpy_kcal_per_mol": 111.7}
{"substituent": "acetyl", "molecule": "CC(=O)c1cccnc1 (3-acetylpyridine)", "product": "CC(=O)c1[c]ccnc1 + [H]", "bond_dissociation_enthalpy_kcal_per_mol": 111.8}
{"substituent": "H", "molecule": "c1ccncc1 (pyridine)", "product": "[c]1ccncc1 + [H]", "bond_dissociation_enthalpy_kcal_per_mol": 111.9}
{"substituent": "phenyl", "molecule": "c1ccc(-c2cccnc2)cc1 (3-phenylpyridine)", "product": "[c]1ccncc1-c1ccccc1 + [H]", "bond_dissociation_enthalpy_kcal_per_mol": 112.0}
{"substituent": "aminomethyl", "molecule": "NCc1cccnc1 (3-aminomethylpyridine)", "product": "NCc1[c]ccnc1 + [H]", "bond_dissociation_enthalpy_kcal_per_mol": 112.0}
{"substituent": "methoxy", "molecule": "COc1cccnc1 (3-methoxypyridine)", "product": "COc1[c]ccnc1 + [H]", "bond_dissociation_enthalpy_kcal_per_mol": 112.0}
{"substituent": "amino", "molecule": "Nc1cccnc1 (3-aminopyridine)", "product": "Nc1[c]ccnc1 + [H]", "bond_dissociation_enthalpy_kcal_per_mol": 112.5}
{"substituent": "acetamido", "molecule": "CC(=O)Nc1cccnc1 (3-acetamidopyridine)", "product": "CC(=O)Nc1[c]ccnc1 + [H]", "bond_dissociation_enthalpy_kcal_per_mol": 113.0}
{"substituent": "formyl", "molecule": "O=Cc1cccnc1 (3-formylpyridine)", "product": "O=Cc1[c]ccnc1 + [H]", "bond_dissociation_enthalpy_kcal_per_mol": 113.2}
{"substituent": "ethynyl", "molecule": "C#Cc1cccnc1 (3-ethynylpyridine)", "product": "C#Cc1[c]ccnc1 + [H]", "bond_dissociation_enthalpy_kcal_per_mol": 113.3}
{"substituent": "methoxycarbonyl", "molecule": "COC(=O)c1cccnc1 (3-methoxycarbonylpyridine)", "product": "COC(=O)c1[c]ccnc1 + [H]", "bond_dissociation_enthalpy_kcal_per_mol": 113.4}
{"substituent": "bromo", "molecule": "Brc1cccnc1 (3-bromopyridine)", "product": "Brc1[c]ccnc1 + [H]", "bond_dissociation_enthalpy_kcal_per_mol": 113.4}
{"substituent": "trifluoromethyl", "molecule": "FC(F)(F)c1cccnc1 (3-trifluoromethylpyridine)", "product": "FC(F)(F)c1[c]ccnc1 + [H]", "bond_dissociation_enthalpy_kcal_per_mol": 113.5}
{"substituent": "carboxy", "molecule": "O=C(O)c1cccnc1 (3-carboxypyridine)", "product": "O=C(O)c1[c]ccnc1 + [H]", "bond_dissociation_enthalpy_kcal_per_mol": 113.5}
{"substituent": "methylsulfonyl", "molecule": "CS(=O)(=O)c1cccnc1 (3-methylsulfonylpyridine)", "product": "CS(=O)(=O)c1[c]ccnc1 + [H]", "bond_dissociation_enthalpy_kcal_per_mol": 113.8}
{"substituent": "chloro", "molecule": "Clc1cccnc1 (3-chloropyridine)", "product": "Clc1[c]ccnc1 + [H]", "bond_dissociation_enthalpy_kcal_per_mol": 113.9}
{"substituent": "cyano", "molecule": "N#Cc1cccnc1 (3-cyanopyridine)", "product": "N#Cc1[c]ccnc1 + [H]", "bond_dissociation_enthalpy_kcal_per_mol": 113.9}
{"substituent": "fluoro", "molecule": "Fc1cccnc1 (3-fluoropyridine)", "product": "Fc1[c]ccnc1 + [H]", "bond_dissociation_enthalpy_kcal_per_mol": 114.6}
{"substituent": "nitro", "molecule": "O=[N+]([O-])c1cccnc1 (3-nitropyridine)", "product": "O=[N+]([O-])c1[c]ccnc1 + [H]", "bond_dissociation_enthalpy_kcal_per_mol": 115.2}

{"substituent": "hydroxymethyl", "molecule": "C=CCC(O)CCO", "product": "C=CCC([O])CCO + [H]", "bond_dissociation_enthalpy_kcal_per_mol": 105.9}
{"substituent": "isopropyl", "molecule": "C=CCC(O)CC(C)C", "product": "C=CCC([O])CC(C)C + [H]", "bond_dissociation_enthalpy_kcal_per_mol": 106.2}
{"substituent": "tert-butyl", "molecule": "C=CCC(O)CC(C)(C)C", "product": "C=CCC([O])CC(C)(C)C + [H]", "bond_dissociation_enthalpy_kcal_per_mol": 106.6}
{"substituent": "cyclopropyl", "molecule": "C=CCC(O)CC1CC1", "product": "C=CCC([O])CC1CC1 + [H]", "bond_dissociation_enthalpy_kcal_per_mol": 106.7}
{"substituent": "methylthio", "molecule": "C=CCC(O)CSC", "product": "C=CCC([O])CSC + [H]", "bond_dissociation_enthalpy_kcal_per_mol": 107.1}
{"substituent": "methyl", "molecule": "C=CCC(O)CC", "product": "C=CCC([O])CC + [H]", "bond_dissociation_enthalpy_kcal_per_mol": 107.2}
{"substituent": "aminomethyl", "molecule": "C=CCC(O)CCN", "product": "C=CCC([O])CCN + [H]", "bond_dissociation_enthalpy_kcal_per_mol": 107.2}
{"substituent": "phenyl", "molecule": "C=CCC(O)Cc1ccccc1", "product": "C=CCC([O])Cc1ccccc1 + [H]", "bond_dissociation_enthalpy_kcal_per_mol": 107.2}
{"substituent": "mercapto", "molecule": "C=CCC(O)CS", "product": "C=CCC([O])CS + [H]", "bond_dissociation_enthalpy_kcal_per_mol": 107.3}
{"substituent": "ethyl", "molecule": "C=CCC(O)CCC", "product": "C=CCC([O])CCC + [H]", "bond_dissociation_enthalpy_kcal_per_mol": 107.6}
{"substituent": "bromo", "molecule": "C=CCC(O)CBr", "product": "C=CCC([O])CBr + [H]", "bond_dissociation_enthalpy_kcal_per_mol": 107.6}
{"substituent": "methoxy", "molecule": "C=CCC(O)COC", "product": "C=CCC([O])COC + [H]", "bond_dissociation_enthalpy_kcal_per_mol": 107.7}
{"substituent": "chloro", "molecule": "C=CCC(O)CCl", "product": "C=CCC([O])CCl + [H]", "bond_dissociation_enthalpy_kcal_per_mol": 107.7}
{"substituent": "acetoxy", "molecule": "C=CCC(O)COC(C)=O", "product": "C=CCC([O])COC(C)=O + [H]", "bond_dissociation_enthalpy_kcal_per_mol": 107.8}
{"substituent": "trifluoromethyl", "molecule": "C=CCC(O)CC(F)(F)F", "product": "C=CCC([O])CC(F)(F)F + [H]", "bond_dissociation_enthalpy_kcal_per_mol": 107.8}
{"substituent": "cyano", "molecule": "C=CCC(O)CC#N", "product": "C=CCC([O])CC#N + [H]", "bond_dissociation_enthalpy_kcal_per_mol": 107.9}
{"substituent": "formyl", "molecule": "C=CCC(O)CC=O", "product": "C=CCC([O])CC=O + [H]", "bond_dissociation_enthalpy_kcal_per_mol": 108.1}
{"substituent": "hydroxy", "molecule": "C=CCC(O)CO", "product": "C=CCC([O])CO + [H]", "bond_dissociation_enthalpy_kcal_per_mol": 108.2}
{"substituent": "fluoro", "molecule": "C=CCC(O)CF", "product": "C=CCC([O])CF + [H]", "bond_dissociation_enthalpy_kcal_per_mol": 108.2}
{"substituent": "carbamoyl", "molecule": "C=CCC(O)CC(N)=O", "product": "C=CCC([O])CC(N)=O + [H]", "bond_dissociation_enthalpy_kcal_per_mol": 108.8}

Deprotonation enthalpy:

{"substituent": "nitro", "molecule": "O=[N+]([O-])C1CCN(C2CC2)C1", "product": "O=[N+]([O-])[C-]1CCN(C2CC2)C1", "deprotonation_enthalpy_kcal_per_mol": 353.2}
{"substituent": "formyl", "molecule": "O=CC1CCN(C2CC2)C1", "product": "O=C[C-]1CCN(C2CC2)C1", "deprotonation_enthalpy_kcal_per_mol": 362.9}
{"substituent": "acetyl", "molecule": "CC(=O)C1CCN(C2CC2)C1", "product": "CC(=O)[C-]1CCN(C2CC2)C1", "deprotonation_enthalpy_kcal_per_mol": 365.4}
{"substituent": "carboxy", "molecule": "O=C(O)C1CCN(C2CC2)C1", "product": "O=C(O)[C-]1CCN(C2CC2)C1", "deprotonation_enthalpy_kcal_per_mol": 366.7}
{"substituent": "methylsulfonyl", "molecule": "CS(=O)(=O)C1CCN(C2CC2)C1", "product": "CS(=O)(=O)[C-]1CCN(C2CC2)C1", "deprotonation_enthalpy_kcal_per_mol": 368.4}
{"substituent": "methoxycarbonyl", "molecule": "COC(=O)C1CCN(C2CC2)C1", "product": "COC(=O)[C-]1CCN(C2CC2)C1", "deprotonation_enthalpy_kcal_per_mol": 369.5}
{"substituent": "cyano", "molecule": "N#CC1CCN(C2CC2)C1", "product": "N#C[C-]1CCN(C2CC2)C1", "deprotonation_enthalpy_kcal_per_mol": 373.7}
{"substituent": "carbamoyl", "molecule": "NC(=O)C1CCN(C2CC2)C1", "product": "NC(=O)[C-]1CCN(C2CC2)C1", "deprotonation_enthalpy_kcal_per_mol": 374.8}